# Conformers, computed (gas phase, atoms numbered as in the SMILES, hydrogens last, from a machine-learned potential, ±0.1 kcal/mol)

## NC(=O)[C@@]1(CCO)C[C@H](F)CN[C@@H]1OCOC(F)(F)F

conformer: shape | relative energy (kcal/mol)
1: H21-N1-C2-O3 -160°; N1-C2-C4-C5 135°; C2-C4-C5-C6 -66°; C4-C5-C6-O7 176°; C5-C6-O7-H27 56°; C2 on C4 axial; C5 on C4 equatorial; F10 on C9 equatorial; O14 on C13 axial; hydrogen bond N1-H···N12 2.06 Å | 0.00
2: H21-N1-C2-O3 -9°; N1-C2-C4-C5 -78°; C2-C4-C5-C6 43°; C4-C5-C6-O7 57°; C5-C6-O7-H27 163°; C2 on C4 axial; C5 on C4 equatorial; F10 on C9 equatorial; O14 on C13 axial; hydrogen bond N1-H···O7 2.06 Å | 0.31
3: H21-N1-C2-O3 -178°; N1-C2-C4-C5 -65°; C2-C4-C5-C6 -46°; C4-C5-C6-O7 -67°; C5-C6-O7-H27 174°; C2 on C4 axial; C5 on C4 equatorial; F10 on C9 equatorial; O14 on C13 axial | 0.36
4: H21-N1-C2-O3 -7°; N1-C2-C4-C5 -69°; C2-C4-C5-C6 146°; C4-C5-C6-O7 -77°; C5-C6-O7-H27 177°; C2 on C4 axial; C5 on C4 equatorial; F10 on C9 equatorial; O14 on C13 axial | 0.41
5: H21-N1-C2-O3 -164°; N1-C2-C4-C5 66°; C2-C4-C5-C6 46°; C4-C5-C6-O7 72°; C5-C6-O7-H27 -170°; C2 on C4 equatorial; C5 on C4 axial; F10 on C9 axial; O14 on C13 equatorial; hydrogen bond N1-H···O14 2.03 Å | 2.09

## NC(=O)[C@@]1(CCO)C[C@H](F)CN[C@H]1OCOC(F)(F)F

1: H21-N1-C2-O3 -8°; N1-C2-C4-C5 6°; C2-C4-C5-C6 -82°; C4-C5-C6-O7 60°; C5-C6-O7-H27 -81°; C2 on C4 axial; C5 on C4 equatorial; F10 on C9 equatorial; O14 on C13 equatorial; hydrogen bond N1-H···O7 1.96 Å; hydrogen bond O7-H···O14 2.06 Å; hydrogen bond N12-H···O3 2.16 Å | 0.00
2: H21-N1-C2-O3 9°; N1-C2-C4-C5 87°; C2-C4-C5-C6 63°; C4-C5-C6-O7 -72°; C5-C6-O7-H27 73°; C2 on C4 axial; C5 on C4 equatorial; F10 on C9 equatorial; O14 on C13 equatorial; hydrogen bond N1-H···O14 1.98 Å; hydrogen bond O7-H···O3 2.03 Å | 1.85
3: H21-N1-C2-O3 -150°; N1-C2-C4-C5 38°; C2-C4-C5-C6 71°; C4-C5-C6-O7 -50°; C5-C6-O7-H27 -47°; C2 on C4 axial; C5 on C4 equatorial; F10 on C9 equatorial; O14 on C13 equatorial; hydrogen bond N1-H···O14 2.28 Å | 2.53
4: H21-N1-C2-O3 166°; N1-C2-C4-C5 104°; C2-C4-C5-C6 -53°; C4-C5-C6-O7 -81°; C5-C6-O7-H27 58°; C2 on C4 axial; C5 on C4 equatorial; F10 on C9 equatorial; O14 on C13 equatorial; hydrogen bond N1-H···O14 2.02 Å; hydrogen bond O7-H···O14 1.88 Å | 2.70
5: H21-N1-C2-O3 154°; N1-C2-C4-C5 111°; C2-C4-C5-C6 -71°; C4-C5-C6-O7 58°; C5-C6-O7-H27 174°; C2 on C4 axial; C5 on C4 equatorial; F10 on C9 equatorial; O14 on C13 equatorial; hydrogen bond N1-H···O14 2.05 Å | 3.84